Distorted molecules: calculated positions (Å) and forces (eV/Å, ±0.009); atoms in the order of the SMILES, hydrogens last

**C=C(S)/C=C\[N+](=O)[O-]**

Energy above the relaxed shape: 0.146 eV

13
positions, forces
C 0.601 1.536 1.083 -0.323 0.091 -0.806
C 0.315 1.064 -0.147 0.739 -0.644 1.119
S -0.485 2.031 -1.344 -0.394 0.258 -0.513
C 0.809 -0.279 -0.579 0.773 2.012 -0.428
C 0.219 -1.411 -0.324 1.141 -3.410 -0.632
N -0.994 -1.567 0.405 -0.832 -0.365 0.272
O -1.821 -0.685 0.268 -0.576 0.435 0.167
O -1.159 -2.594 1.061 0.367 0.341 -0.217
H 1.177 0.968 1.792 0.126 -0.152 0.025
H 0.259 2.518 1.371 -0.030 0.028 0.057
H -1.379 1.097 -1.728 0.193 0.135 0.109
H 1.745 -0.302 -1.163 -0.619 -0.028 0.309
H 0.642 -2.405 -0.650 -0.563 1.299 0.539

**Nc1ccc(COCC2CCC2)cc1**

Energy above the relaxed shape: 7.501 eV

31
positions, forces
N 2.588 1.427 3.599 5.582 -3.968 3.711
C 2.390 1.035 2.325 -1.428 1.997 -0.603
C 3.051 -0.023 1.767 -0.468 -1.835 -5.374
C 2.706 -0.374 0.241 -0.685 5.129 8.462
C 1.729 0.392 -0.296 4.357 -7.192 -6.990
C 1.390 0.000 -1.921 9.879 0.786 5.014
O 0.180 -0.017 -2.003 -10.105 4.272 -4.959
C -0.671 -0.897 -1.500 1.661 -6.367 3.552
C -2.176 -0.900 -1.637 4.902 3.686 0.295
C -2.616 0.307 -0.872 -2.654 1.250 3.951
C -3.878 -0.534 -0.598 -0.426 -1.603 6.264
C -2.959 -1.846 -0.780 -1.871 3.041 -1.812
C 1.160 1.319 0.312 -5.254 10.449 4.874
C 1.407 1.829 1.656 3.519 -7.190 -4.946
H 2.449 2.323 3.967 -0.209 1.261 -0.130
H 3.618 0.957 3.969 -4.021 2.110 -0.940
H 3.816 -0.669 2.212 -0.407 0.582 0.292
H 3.076 -1.225 -0.028 2.237 -4.651 -2.333
H 1.812 -0.984 -1.988 0.804 -0.907 -0.365
H 2.092 0.719 -2.488 -2.018 -0.751 0.109
H -0.426 -1.921 -1.822 0.627 -0.258 -0.906
H -0.334 -1.112 -0.413 -1.071 0.940 -0.734
H -2.300 -0.719 -2.681 -1.190 -0.673 -0.821
H -2.135 0.555 0.227 -0.490 -1.092 -2.910
H -2.908 1.263 -1.234 0.472 0.739 -1.057
H -4.432 -0.506 0.563 1.627 0.189 -3.030
H -4.710 -0.473 -1.219 -0.933 0.130 -1.633
H -3.411 -2.566 -1.361 -0.899 -2.126 -0.643
H -2.490 -2.148 0.097 0.812 -0.522 1.318
H 0.511 2.033 -0.272 0.160 -1.087 0.419
H 0.954 2.519 2.179 -2.511 3.661 1.928